Computed positions (Å) and forces (kcal/mol/Å, ±0.2), distorted molecules. Atoms in the order of the SMILES, hydrogens last

COc1ccc(P(C)C)cc1

Energy above the relaxed shape: 141.0 kcal/mol

| atom | x (Å) | y (Å) | z (Å) | Fx (kcal/mol/Å) | Fy (kcal/mol/Å) | Fz (kcal/mol/Å) |
| --- | --- | --- | --- | --- | --- | --- |
| C1 | 2.909 | -2.895 | -1.161 | 109.0 | 15.4 | -95.2 |
| O2 | 1.693 | -2.558 | -1.490 | -94.0 | 36.6 | -19.6 |
| C3 | 1.117 | -1.477 | -0.842 | 9.1 | -62.8 | -42.0 |
| C4 | -0.238 | -1.269 | -1.193 | 45.7 | 62.8 | 57.4 |
| C5 | -0.749 | -0.111 | -0.391 | -259.8 | -331.1 | -411.8 |
| C6 | -0.276 | 0.589 | 0.379 | 233.3 | 290.7 | 364.2 |
| P7 | -1.105 | 2.021 | 1.437 | 33.4 | -25.1 | -48.1 |
| C8 | -1.508 | 3.086 | -0.067 | -43.9 | -31.4 | 19.2 |
| C9 | -2.716 | 1.234 | 1.750 | 72.6 | -99.0 | 40.9 |
| C10 | 1.076 | 0.356 | 0.786 | 91.4 | -59.1 | -13.9 |
| C11 | 1.940 | -0.827 | 0.046 | -122.6 | 129.5 | 78.3 |
| H12 | 3.767 | -2.144 | -1.298 | -28.9 | 1.6 | -16.8 |
| H13 | 3.131 | -3.066 | -0.216 | 1.6 | -45.1 | 108.7 |
| H14 | 3.150 | -3.660 | -1.881 | 11.9 | -18.2 | 10.7 |
| H15 | -0.736 | -1.776 | -2.054 | 10.2 | 13.2 | 28.7 |
| H16 | -1.765 | -0.010 | -0.874 | 8.4 | 15.8 | 28.4 |
| H17 | -2.158 | 3.836 | 0.373 | 0.2 | 12.8 | -5.7 |
| H18 | -2.199 | 2.456 | -0.707 | 24.8 | 17.8 | 4.8 |
| H19 | -0.670 | 3.533 | -0.579 | 3.2 | -3.6 | -0.8 |
| H20 | -2.505 | 0.391 | 2.678 | -3.7 | 43.5 | -62.0 |
| H21 | -3.159 | 1.910 | 2.364 | -63.0 | 48.5 | 18.2 |
| H22 | -3.098 | 0.659 | 0.910 | -18.6 | 14.6 | 4.0 |
| H23 | 1.643 | 0.908 | 1.648 | -32.5 | -21.2 | -41.5 |
| H24 | 2.880 | -1.056 | 0.479 | 12.2 | -6.3 | -6.0 |

CC/C=C/C=C\C=C\CCl

Energy above the relaxed shape: 26.6 kcal/mol

| atom | x (Å) | y (Å) | z (Å) | Fx (kcal/mol/Å) | Fy (kcal/mol/Å) | Fz (kcal/mol/Å) |
| --- | --- | --- | --- | --- | --- | --- |
| C1 | -3.788 | -1.278 | -1.474 | 23.0 | -4.0 | -94.1 |
| C2 | -2.568 | -1.876 | -0.847 | -38.0 | -11.9 | 88.8 |
| C3 | -2.049 | -0.996 | 0.246 | -59.5 | 9.9 | 15.3 |
| C4 | -0.875 | -0.419 | 0.257 | 58.8 | 35.6 | 15.7 |
| C5 | -0.467 | 0.520 | 1.334 | 72.1 | 24.1 | -1.5 |
| C6 | 0.832 | 1.150 | 1.444 | -73.2 | -83.7 | -70.0 |
| C7 | 1.979 | 0.910 | 0.493 | -89.3 | -34.1 | 13.7 |
| C8 | 3.103 | 1.519 | 0.676 | 73.0 | 22.6 | -11.7 |
| C9 | 4.321 | 1.319 | -0.244 | -59.8 | -2.6 | 59.8 |
| Cl10 | 5.603 | 0.604 | 0.685 | 19.4 | -9.7 | 2.9 |
| H11 | -4.583 | -1.035 | -0.845 | -25.3 | 3.4 | 28.7 |
| H12 | -4.147 | -1.984 | -2.298 | 3.2 | 20.1 | 26.4 |
| H13 | -3.502 | -0.339 | -2.040 | -6.9 | -20.2 | 16.8 |
| H14 | -1.785 | -2.066 | -1.479 | 37.6 | -12.6 | -44.6 |
| H15 | -2.826 | -2.830 | -0.297 | 2.2 | 14.0 | -21.2 |
| H16 | -2.797 | -0.654 | 1.038 | 22.9 | -17.0 | -22.4 |
| H17 | -0.124 | -0.607 | -0.536 | -14.1 | -0.2 | 11.5 |
| H18 | -1.184 | 0.725 | 2.150 | 8.4 | -2.5 | -14.6 |
| H19 | 0.948 | 1.764 | 2.263 | 13.4 | 31.5 | 35.9 |
| H20 | 1.840 | 0.144 | -0.298 | 2.3 | 16.9 | 11.4 |
| H21 | 3.208 | 2.179 | 1.518 | 4.7 | 7.0 | 3.4 |
| H22 | 3.961 | 0.724 | -1.018 | 1.1 | -30.9 | -31.9 |
| H23 | 4.593 | 2.240 | -0.613 | 24.1 | 44.3 | -18.3 |

C#C[SiH2]CO

Energy above the relaxed shape: 14.7 kcal/mol

| atom | x (Å) | y (Å) | z (Å) | Fx (kcal/mol/Å) | Fy (kcal/mol/Å) | Fz (kcal/mol/Å) |
| --- | --- | --- | --- | --- | --- | --- |
| C1 | -0.306 | -1.070 | -2.287 | -34.3 | -212.5 | -195.1 |
| C2 | -0.174 | -0.252 | -1.540 | 38.4 | 237.6 | 221.6 |
| Si3 | 0.046 | 1.076 | -0.163 | -3.8 | -24.3 | -25.0 |
| C4 | 0.389 | 0.106 | 1.409 | 0.3 | -1.0 | -1.0 |
| O5 | -0.598 | -0.908 | 1.614 | -0.2 | -0.1 | -0.3 |
| H6 | -0.430 | -1.838 | -3.013 | 0.2 | 1.3 | 1.5 |
| H7 | 1.170 | 1.964 | -0.509 | -0.3 | -0.7 | -0.7 |
| H8 | -1.200 | 1.851 | -0.055 | 0.1 | -0.8 | -0.8 |
| H9 | 1.397 | -0.322 | 1.387 | -0.3 | 0.2 | 0.0 |
| H10 | 0.342 | 0.759 | 2.280 | -0.1 | 0.3 | -0.3 |
| H11 | -0.648 | -1.437 | 0.813 | 0.1 | 0.0 | 0.3 |

O=C[C@H](COC(F)(F)F)c1cccs1

Energy above the relaxed shape: 44.8 kcal/mol

| atom | x (Å) | y (Å) | z (Å) | Fx (kcal/mol/Å) | Fy (kcal/mol/Å) | Fz (kcal/mol/Å) |
| --- | --- | --- | --- | --- | --- | --- |
| O1 | -3.063 | -0.608 | -0.889 | -79.2 | 60.8 | -17.9 |
| C2 | -2.122 | -1.219 | -0.608 | 92.3 | -57.1 | 28.2 |
| C3 | -0.901 | -0.731 | 0.209 | -66.1 | 91.1 | -34.5 |
| C4 | -1.280 | 0.770 | 0.732 | 96.0 | -57.8 | -103.6 |
| O5 | -0.132 | 1.164 | 1.482 | -30.6 | -90.5 | 4.0 |
| C6 | -0.230 | 2.293 | 1.988 | 17.1 | 164.8 | -42.4 |
| F7 | -0.055 | 3.277 | 0.863 | -7.7 | -28.0 | 35.3 |
| F8 | -1.372 | 2.767 | 2.520 | 12.4 | -32.2 | 3.9 |
| F9 | 0.783 | 2.554 | 2.754 | 4.1 | -2.1 | 24.4 |
| C10 | 0.317 | -0.827 | -0.571 | 50.4 | -15.5 | 1.3 |
| C11 | 1.509 | -1.482 | -0.195 | -51.9 | 70.8 | -98.1 |
| C12 | 2.460 | -1.321 | -1.215 | 56.0 | -24.2 | -13.3 |
| C13 | 2.091 | -0.639 | -2.363 | -66.3 | -24.7 | 107.9 |
| S14 | 0.450 | -0.106 | -2.106 | 11.9 | 4.6 | -20.5 |
| H15 | -1.984 | -2.246 | -0.953 | 0.5 | -12.3 | -4.3 |
| H16 | -0.803 | -1.262 | 1.051 | 6.9 | -57.1 | 70.2 |
| H17 | -1.224 | 1.326 | -0.207 | -14.8 | 11.4 | 9.6 |
| H18 | -2.183 | 0.779 | 1.186 | -56.7 | 7.0 | 41.7 |
| H19 | 1.580 | -1.965 | 0.671 | 14.0 | -43.4 | 75.2 |
| H20 | 3.485 | -1.780 | -1.136 | -26.8 | 14.2 | -2.1 |
| H21 | 2.688 | -0.412 | -3.133 | 38.3 | 20.2 | -65.0 |

C=CO[C@H](/C=C\[C@@H]1CO1)CN

Energy above the relaxed shape: 131.2 kcal/mol

| atom | x (Å) | y (Å) | z (Å) | Fx (kcal/mol/Å) | Fy (kcal/mol/Å) | Fz (kcal/mol/Å) |
| --- | --- | --- | --- | --- | --- | --- |
| C1 | 1.489 | -1.170 | 1.737 | 97.2 | 108.5 | -56.2 |
| C2 | 0.403 | -1.776 | 1.771 | -169.8 | -77.2 | 11.6 |
| O3 | -0.855 | -1.569 | 0.988 | 80.5 | -13.4 | 42.5 |
| C4 | -0.621 | -0.580 | -0.036 | -112.4 | -32.4 | -10.8 |
| C5 | -0.974 | 0.709 | 0.573 | 140.9 | 154.5 | -44.9 |
| C6 | -0.184 | 1.936 | 0.311 | -7.1 | -534.5 | -214.0 |
| C7 | 0.968 | 1.808 | -0.884 | 17.4 | 48.0 | 42.6 |
| C8 | 2.213 | 2.715 | -0.591 | -74.3 | -51.1 | -78.4 |
| O9 | 1.205 | 3.189 | -1.565 | 6.2 | -62.0 | 33.2 |
| C10 | -1.884 | -0.891 | -1.013 | -6.1 | -22.1 | 35.4 |
| N11 | -1.578 | -2.282 | -1.525 | -90.3 | -38.6 | 20.3 |
| H12 | 2.260 | -1.476 | 2.399 | 13.6 | 1.2 | 6.8 |
| H13 | 1.612 | -0.297 | 1.026 | 9.1 | -26.6 | 24.6 |
| H14 | 0.302 | -2.519 | 2.580 | -18.1 | 1.7 | -21.3 |
| H15 | 0.240 | -0.938 | -0.569 | 18.1 | 26.5 | -4.8 |
| H16 | -1.701 | 0.902 | 1.273 | -41.5 | -17.4 | 34.5 |
| H17 | -0.128 | 2.725 | 0.568 | -1.2 | 412.5 | 153.2 |
| H18 | 1.132 | 0.837 | -1.476 | -11.3 | 46.0 | 14.9 |
| H19 | 2.186 | 3.230 | 0.283 | 3.2 | 33.2 | 56.0 |
| H20 | 3.149 | 2.472 | -1.031 | 13.8 | -4.0 | -5.0 |
| H21 | -2.012 | -0.207 | -1.908 | 8.9 | -14.7 | 30.4 |
| H22 | -2.865 | -0.842 | -0.283 | 51.9 | 0.2 | -43.7 |
| H23 | -1.775 | -3.004 | -0.709 | 23.7 | 49.6 | -36.9 |
| H24 | -2.489 | -2.536 | -2.059 | 47.5 | 12.4 | 9.7 |

Cc1ccc(C[C@H](F)[SiH3])cc1

Energy above the relaxed shape: 30.7 kcal/mol

| atom | x (Å) | y (Å) | z (Å) | Fx (kcal/mol/Å) | Fy (kcal/mol/Å) | Fz (kcal/mol/Å) |
| --- | --- | --- | --- | --- | --- | --- |
| C1 | -2.489 | 2.296 | -1.716 | 62.1 | 23.5 | 36.6 |
| C2 | -1.429 | 1.330 | -1.299 | 39.0 | 18.2 | 5.4 |
| C3 | -1.791 | 0.061 | -0.939 | 105.5 | -29.7 | 4.6 |
| C4 | -0.728 | -0.894 | -0.588 | -28.3 | -11.6 | 18.2 |
| C5 | 0.600 | -0.565 | -0.457 | -7.0 | 93.5 | -42.8 |
| C6 | 1.668 | -1.454 | -0.029 | 27.1 | -37.8 | 30.5 |
| C7 | 2.009 | -1.039 | 1.440 | -13.5 | -110.9 | 4.8 |
| F8 | 3.071 | -1.980 | 1.973 | -30.1 | 36.7 | -23.1 |
| Si9 | 0.598 | -1.300 | 2.657 | 20.5 | -28.0 | 11.4 |
| C10 | 0.953 | 0.839 | -0.783 | -48.8 | -14.2 | -1.4 |
| C11 | -0.026 | 1.772 | -1.178 | -35.2 | -91.6 | 17.0 |
| H12 | -2.776 | 2.783 | -0.804 | -17.9 | 7.9 | 7.8 |
| H13 | -3.251 | 1.816 | -2.183 | -55.2 | -27.0 | -28.3 |
| H14 | -2.072 | 3.063 | -2.329 | 3.9 | 10.6 | -15.1 |
| H15 | -2.720 | -0.341 | -1.099 | -51.5 | -12.2 | -3.1 |
| H16 | -0.972 | -1.950 | -0.283 | -3.1 | 26.0 | -13.5 |
| H17 | 2.642 | -1.340 | -0.545 | -18.7 | -3.8 | -8.0 |
| H18 | 1.277 | -2.537 | -0.127 | 22.8 | 35.5 | 12.7 |
| H19 | 2.339 | -0.073 | 1.567 | 29.4 | 49.2 | -5.3 |
| H20 | 1.263 | -1.339 | 3.962 | -0.7 | 3.2 | 5.8 |
| H21 | -0.072 | -2.610 | 2.502 | -0.8 | 3.3 | -5.8 |
| H22 | -0.293 | -0.212 | 2.580 | -23.3 | 23.1 | -1.2 |
| H23 | 1.963 | 1.185 | -0.744 | 13.8 | -2.1 | 2.9 |
| H24 | 0.228 | 2.749 | -1.409 | 10.0 | 38.3 | -10.3 |

CC#CCOC(=O)/C=C/C(=O)OC

Energy above the relaxed shape: 22.5 kcal/mol

| atom | x (Å) | y (Å) | z (Å) | Fx (kcal/mol/Å) | Fy (kcal/mol/Å) | Fz (kcal/mol/Å) |
| --- | --- | --- | --- | --- | --- | --- |
| C1 | -3.766 | 1.641 | -4.237 | -36.4 | 17.7 | -6.2 |
| C2 | -3.294 | 0.822 | -3.123 | -6.9 | 11.4 | -29.9 |
| C3 | -2.885 | 0.104 | -2.257 | -0.5 | -7.5 | 24.4 |
| C4 | -2.446 | -0.703 | -1.125 | 47.5 | -36.4 | -50.1 |
| O5 | -1.182 | -0.193 | -0.714 | 40.2 | 23.4 | 15.9 |
| C6 | -0.571 | -0.792 | 0.337 | -55.0 | -61.6 | 11.8 |
| O7 | -1.101 | -1.811 | 0.852 | 41.4 | 62.4 | -21.4 |
| C8 | 0.723 | -0.144 | 0.740 | -63.1 | -0.8 | -54.6 |
| C9 | 1.398 | -0.699 | 1.689 | 51.7 | -41.7 | 72.3 |
| C10 | 2.733 | -0.132 | 2.104 | -54.8 | 57.6 | -86.7 |
| O11 | 3.185 | 0.847 | 1.551 | 9.3 | 9.6 | -2.8 |
| O12 | 3.270 | -0.748 | 3.038 | 67.7 | -48.8 | 100.3 |
| C13 | 4.585 | -0.200 | 3.537 | -23.5 | -36.8 | -68.1 |
| H14 | -3.684 | 2.711 | -4.038 | 5.7 | -1.5 | 7.2 |
| H15 | -4.862 | 1.525 | -4.445 | 19.7 | -6.6 | 10.8 |
| H16 | -3.305 | 1.506 | -5.205 | 12.2 | -11.8 | 1.2 |
| H17 | -2.230 | -1.757 | -1.481 | -16.9 | 22.3 | 13.6 |
| H18 | -3.053 | -0.685 | -0.288 | -37.0 | -3.9 | 30.2 |
| H19 | 1.015 | 0.694 | 0.131 | 7.8 | 4.2 | 6.1 |
| H20 | 1.111 | -1.603 | 2.287 | -5.2 | 22.5 | -22.8 |
| H21 | 5.251 | -0.205 | 2.645 | -5.0 | -2.7 | 24.3 |
| H22 | 4.838 | -0.816 | 4.352 | 10.6 | -21.3 | 12.1 |
| H23 | 4.433 | 0.764 | 3.862 | -9.6 | 50.6 | 12.4 |

COC(=O)CO[SiH2]C(C)C

Energy above the relaxed shape: 97.3 kcal/mol

| atom | x (Å) | y (Å) | z (Å) | Fx (kcal/mol/Å) | Fy (kcal/mol/Å) | Fz (kcal/mol/Å) |
| --- | --- | --- | --- | --- | --- | --- |
| C1 | 2.920 | -2.875 | 0.905 | -95.4 | 11.7 | 29.5 |
| O2 | 2.022 | -2.145 | 1.900 | -11.5 | 53.6 | -61.0 |
| C3 | 1.222 | -1.088 | 1.228 | 82.8 | -122.5 | -100.1 |
| O4 | 1.236 | -1.056 | -0.071 | -8.5 | 14.5 | 147.3 |
| C5 | 0.417 | -0.410 | 2.264 | -183.4 | -129.0 | -273.7 |
| O6 | -0.241 | 0.490 | 1.488 | -40.1 | 68.1 | 4.1 |
| Si7 | -1.390 | 0.473 | 0.277 | -39.8 | -55.1 | 81.8 |
| C8 | -0.877 | 1.145 | -1.289 | 3.2 | 1.2 | 7.7 |
| C9 | -0.370 | 2.535 | -1.050 | 49.4 | 48.4 | -36.7 |
| C10 | -2.106 | 1.200 | -2.176 | 84.5 | -178.0 | -24.4 |
| H11 | 2.197 | -3.422 | 0.291 | 14.4 | 1.9 | -5.1 |
| H12 | 3.483 | -2.184 | 0.367 | 22.7 | 21.0 | -18.0 |
| H13 | 3.413 | -3.513 | 1.555 | 31.0 | -25.8 | 18.9 |
| H14 | 0.940 | -0.145 | 2.906 | 193.6 | 128.3 | 237.7 |
| H15 | -0.181 | -1.199 | 2.704 | -16.2 | -5.9 | -0.4 |
| H16 | -2.721 | 1.091 | 0.917 | 33.8 | -1.9 | -20.2 |
| H17 | -1.825 | -0.994 | 0.237 | 6.7 | 14.4 | -7.7 |
| H18 | -0.049 | 0.478 | -1.661 | -22.5 | 16.9 | 1.3 |
| H19 | 0.028 | 2.929 | -2.114 | -19.5 | -8.3 | 55.9 |
| H20 | 0.492 | 2.549 | -0.343 | -8.5 | -2.1 | -15.1 |
| H21 | -1.073 | 3.286 | -0.608 | 2.9 | -19.0 | -15.6 |
| H22 | -2.891 | 1.665 | -1.883 | -107.7 | 83.3 | 47.4 |
| H23 | -1.721 | 1.441 | -3.082 | 9.5 | 32.2 | -68.4 |
| H24 | -2.498 | 0.074 | -2.393 | 18.4 | 52.4 | 14.7 |